## Calculated conformers of O/N=C/[C@H](Oc1ccc(O)cc1)c1cnc2ncccc2n1 (isolated molecules, atoms numbered as in the SMILES, hydrogens last, ±0.004 eV)

conformer: shape, energy above the lowest (eV)
- 1: H23-O1-N2-C3 -179°; N2-C3-C4-O5 -126°; C3-C4-O5-C6 170°; C4-O5-C6-C7 177°; C8-C9-O10-H28 -180°, 0.000
- 2: H23-O1-N2-C3 -180°; N2-C3-C4-O5 -121°; C3-C4-O5-C6 84°; C4-O5-C6-C7 -9°; C8-C9-O10-H28 0°, 0.011
- 3: H23-O1-N2-C3 -180°; N2-C3-C4-O5 -121°; C3-C4-O5-C6 83°; C4-O5-C6-C7 173°; C8-C9-O10-H28 -1°, 0.014
- 4: H23-O1-N2-C3 180°; N2-C3-C4-O5 -129°; C3-C4-O5-C6 74°; C4-O5-C6-C7 -177°; C8-C9-O10-H28 -180°, 0.023